Computed enthalpies of isomers (gas phase, 298.15 K)

**C10H16O (±0.2 kcal/mol)**

isomer	ΔH relative to the lowest isomer listed (kcal/mol)
C=C(/C=C\C(C)(C)C)C(C)=O	5.9
C=C(/C=C/C(C)(C)C)C(C)=O	0.0

**C5H9NO2 (±0.18 kcal/mol)**

isomer	ΔH relative to the lowest isomer listed (kcal/mol)
C/C=C\C(=O)OCN	1.9
C/C=C/C(=O)OCN	0.0

**C4H8N6O2 (±0.5 kcal/mol)**

isomer	ΔH relative to the lowest isomer listed (kcal/mol)
CNN(CC(N)=O)c1nnon1	0.0
NCN(O)c1n[nH]c(/C=N\O)n1	1.8

**C11H16O (±0.2 kcal/mol)**

isomer	ΔH relative to the lowest isomer listed (kcal/mol)
C=C[C@H](C=O)C[C@H](C=C)C1CC1	0.0
C=C[C@H](C=O)C[C@@H](C=C)C1CC1	0.1

**C14H18N2O3 (±0.3 kcal/mol)**

isomer	ΔH relative to the lowest isomer listed (kcal/mol)
COC(=O)[C@]12CN[C@@H](O)C[C@H]1c1ccc(N)cc1C2	1.6
COC(=O)[C@]12CN[C@H](O)C[C@@H]1c1ccc(N)cc1C2	5.9
COC(=O)[C@]12CN[C@H](O)C[C@H]1c1ccc(N)cc1C2	0.0
COC(=O)[C@]12CN[C@@H](O)C[C@@H]1c1ccc(N)cc1C2	6.0

**C11H13N3O2 (±0.3 kcal/mol)**

isomer	ΔH relative to the lowest isomer listed (kcal/mol)
CC(=O)NCC(=O)/N=C/c1ccc(N)cc1	0.0
CC(=O)NCC(=O)/N=C\c1ccc(N)cc1	3.4

**C7H12N3O2PS (±0.6 kcal/mol)**

isomer	ΔH relative to the lowest isomer listed (kcal/mol)
CC[C@H](N)[P@@](C[N+](=O)[O-])c1ccns1	47.3
CC(=O)Nc1snnc1OCP(C)C	0.0

**C13H21N5O2S (±0.3 kcal/mol)**

isomer	ΔH relative to the lowest isomer listed (kcal/mol)
CC(C)[C@H]1C[C@H](C#CN[C@H](S)Oc2nnno2)CC[C@H]1N	0.7
CC(C)[C@H]1C[C@@H](C#CN[C@H](S)Oc2nnno2)CC[C@@H]1N	1.6
CC(C)[C@H]1C[C@@H](C#CN[C@H](S)Oc2nnno2)CC[C@H]1N	1.0
CC(C)[C@H]1C[C@@H](C#CN[C@@H](S)Oc2nnno2)CC[C@H]1N	0.0